**Calculated proton affinities (isolated molecules, 298.15 K, ±1.9 kJ/mol)**

**O=[N+]([O-])CCCCO**

ion formed: atom | proton affinity (kJ/mol)
- O=[N+]([O-])CCCC[OH2+]: O | 829

**O=[N+]([O-])CCCS**

- O=[N+]([O-])CCC[SH2+]: S | 792

**O=[N+]([O-])NCCCF**

- O=[N+]([O-])[NH2+]CCCF: N | 801

**O=[N+]([O-])NCCCO**

- O=[N+]([O-])[NH2+]CCCO: N | 831

**OCCCB(O)O**

- OB(O)CCC[OH2+]: O | 859

**OCCCC(F)(F)F**

- [OH2+]CCCC(F)(F)F: O | 784

**OCCCCCBr**

- [OH2+]CCCCCBr: O | 828

**OCCCCCCF**

- [OH2+]CCCCCCF: O | 842

**OCCCc1cccs1**

- [OH2+]CCCc1cccs1: O | 835